Calculated bond dissociation enthalpy by substituent (gas phase, 298.15 K, ±2 kJ/mol)

| substituent | molecule | product | bond dissociation enthalpy (kJ/mol) |
| --- | --- | --- | --- |
| methylsulfonyl | COCC(CS(C)(=O)=O)(OC)OC | [CH2]OC(COC)(CS(C)(=O)=O)OC + [H] | 405.5 |
| hydroxy | COCC(CO)(OC)OC | [CH2]OC(CO)(COC)OC + [H] | 395.5 |
| dimethylphosphino | COCC(CP(C)C)(OC)OC | [CH2]OC(COC)(CP(C)C)OC + [H] | 402.5 |
| H | COCC(C)(OC)OC | [CH2]OC(C)(COC)OC + [H] | 402.9 |
| fluoromethyl | COCC(CCF)(OC)OC | [CH2]OC(CCF)(COC)OC + [H] | 406.1 |

| substituent | molecule | product | bond dissociation enthalpy (kJ/mol) |
| --- | --- | --- | --- |
| cyanomethyl | N#CCCCCCCO | [CH2]CCC#N + [CH2]CCO | 377.2 |
| acetoxy | CC(=O)OCCCCCO | [CH2]COC(C)=O + [CH2]CCO | 386.1 |
| cyano | N#CCCCCCO | [CH2]CC#N + [CH2]CCO | 380.9 |
| phenoxy | OCCCCCOc1ccccc1 | [CH2]CCO + [CH2]COc1ccccc1 | 377.9 |
| amino | NCCCCCO | [CH2]CN + [CH2]CCO | 379.3 |

| substituent | molecule | product | bond dissociation enthalpy (kJ/mol) |
| --- | --- | --- | --- |
| hydroxymethyl | CS(=O)CCCO | CS(=O)[CH]CCO + [H] | 413.5 |
| fluoro | CS(=O)CCF | CS(=O)[CH]CF + [H] | 418.7 |
| 2-thienyl | CS(=O)CCc1cccs1 | CS(=O)[CH]Cc1cccs1 + [H] | 411.9 |
| cyanomethyl | CS(=O)CCCC#N | CS(=O)[CH]CCC#N + [H] | 414.7 |
| bromo | CS(=O)CCBr | CS(=O)[CH]CBr + [H] | 401.0 |